Computed geometry (gas phase, Å, at the energy minimum)

**COC/C=C\OC(C)=O, C6H10O3**

Rotational constants (GHz): 3.415, 0.745, 0.685

19
COC/C=C\OC(C)=O
C -1.528 -1.969 -1.162
O -2.202 -1.831 0.069
C -1.520 -0.961 0.955
C -1.599 0.467 0.514
C -0.564 1.243 0.212
O 0.726 0.754 0.305
C 1.737 1.611 -0.015
C 3.058 0.924 0.139
O 1.563 2.744 -0.367
H -2.114 -2.652 -1.770
H -0.526 -2.384 -1.015
H -1.437 -1.012 -1.682
H -0.476 -1.269 1.061
H -2.015 -1.081 1.918
H -2.584 0.903 0.410
H -0.635 2.270 -0.109
H 3.854 1.619 -0.098
H 3.164 0.560 1.159
H 3.098 0.064 -0.525

**COC/C=C/P(=O)(O)O, C4H9O4P**

Rotational constants (GHz): 3.360, 0.577, 0.554

18
COC/C=C/P(=O)(O)O
C -0.191 3.275 0.603
O -0.067 1.873 0.531
C -0.350 1.398 -0.757
C -0.230 -0.085 -0.808
C 0.096 -0.849 0.236
P 0.223 -2.597 0.018
O -0.045 -3.090 -1.331
O 1.667 -3.015 0.557
O -0.714 -3.124 1.182
H 0.039 3.568 1.623
H -1.209 3.593 0.358
H 0.505 3.769 -0.081
H 0.337 1.842 -1.491
H -1.365 1.688 -1.060
H -0.428 -0.551 -1.767
H 0.298 -0.410 1.203
H 2.252 -3.208 -0.181
H -0.819 -4.079 1.165

**COC/C=C\P(=O)(O)O, C4H9O4P**

Rotational constants (GHz): 2.329, 1.115, 0.938

18
COC/C=C\P(=O)(O)O
C -1.778 0.653 -1.421
O -0.837 -0.334 -1.027
C 0.475 0.009 -1.455
C 1.486 -0.747 -0.643
C 1.474 -0.792 0.693
P 0.255 0.071 1.675
O 0.028 1.461 1.276
O -1.007 -0.880 1.698
O 0.784 -0.103 3.159
H -1.541 1.605 -0.943
H -1.783 0.769 -2.507
H -2.756 0.312 -1.094
H 0.581 -0.222 -2.518
H 0.627 1.083 -1.312
H 2.262 -1.274 -1.185
H 2.221 -1.367 1.223
H -1.287 -0.991 0.775
H 0.795 0.748 3.605

**COC/C=C\S, C4H8OS**

Rotational constants (GHz): 4.529, 1.915, 1.613

14
COC/C=C\S
C 1.621 0.228 -0.765
O 1.021 -0.800 -0.003
C -0.326 -1.040 -0.378
C -1.256 0.125 -0.174
C -1.378 0.825 0.960
S -0.486 0.619 2.450
H 1.149 1.194 -0.572
H 2.665 0.270 -0.473
H 1.554 0.006 -1.835
H -0.360 -1.355 -1.426
H -0.643 -1.884 0.237
H -1.895 0.404 -1.002
H -2.101 1.627 1.023
H 0.436 -0.218 1.956

**COC/C=C/S(C)(=O)=O, C5H10O3S**

Rotational constants (GHz): 3.415, 0.596, 0.576

19
COC/C=C/S(C)(=O)=O
C -0.776 -1.115 3.167
O -0.504 -0.524 1.916
C -0.445 -1.482 0.894
C -0.229 -0.824 -0.423
C -0.188 0.494 -0.592
S -0.018 1.156 -2.204
C 1.549 1.968 -2.148
O -1.021 2.165 -2.372
O 0.081 0.072 -3.137
H -0.004 -1.840 3.437
H -0.791 -0.317 3.902
H -1.747 -1.618 3.160
H -1.376 -2.064 0.853
H 0.368 -2.197 1.081
H -0.119 -1.468 -1.287
H -0.312 1.205 0.212
H 1.676 2.437 -3.121
H 2.327 1.231 -1.973
H 1.530 2.722 -1.366

**COC/C=C\[S@](C)=O, C5H10O2S**

Rotational constants (GHz): 2.858, 1.098, 0.937

18
COC/C=C\[S@](C)=O
C -0.496 -0.935 -2.306
O 0.266 -0.430 -1.229
C 0.556 -1.449 -0.289
C 1.259 -0.832 0.884
C 0.702 0.115 1.637
S -0.976 0.664 1.417
C -0.555 2.217 0.613
O -1.470 1.007 2.772
H -1.458 -1.321 -1.955
H 0.038 -1.736 -2.825
H -0.665 -0.113 -2.994
H -0.379 -1.920 0.038
H 1.179 -2.220 -0.752
H 2.270 -1.151 1.100
H 1.195 0.576 2.486
H -0.073 1.996 -0.336
H -1.490 2.751 0.465
H 0.098 2.781 1.276